**Isomers, calculated (gas phase, 298.15 K)**

C9H17NS2 (±0.2 kcal/mol)

| isomer | enthalpy above the lowest of these (kcal/mol) |
| --- | --- |
| CS[C@@H]1C[C@H]2CNC[C@@H]2CCS1 | 0.0 |
| CS[C@@H]1C[C@H]2CNC[C@H]2CCS1 | 4.5 |
| CS[C@@H]1C[C@@H]2CNC[C@H]2CCS1 | 1.1 |
| CS[C@@H]1C[C@@H]2CNC[C@@H]2CCS1 | 2.1 |

C9H7N5O2S (±0.7 kcal/mol)

| isomer | enthalpy above the lowest of these (kcal/mol) |
| --- | --- |
| O=C(OC/C=C/c1ncccn1)c1nnns1 | 25.8 |
| Oc1nc(OCc2ccc3n[nH]nc3c2)ns1 | 0.0 |

C10H11NO4S (±0.7 kcal/mol)

| isomer | enthalpy above the lowest of these (kcal/mol) |
| --- | --- |
| CS(=O)(=O)c1cccc(C(=O)NCC=O)c1 | 13.1 |
| CS(=O)(=O)C/C=C/c1cccc([N+](=O)[O-])c1 | 84.8 |
| CS(=O)(=O)CC(=O)c1cccc(C(N)=O)c1 | 0.0 |
| CC(=O)c1cccc(S(=O)(=O)NCC=O)c1 | 22.7 |
| CS(=O)(=O)CNC(=O)c1cccc(C=O)c1 | 8.8 |
| CS(=O)(=O)CC(=O)Nc1cccc(C=O)c1 | 7.5 |
| CS(=O)(=O)c1cccc(NC(=O)CC=O)c1 | 12.1 |
| CS(=O)(=O)c1cccc(/C=C/C[N+](=O)[O-])c1 | 87.6 |

C13H15F (±0.2 kcal/mol)

| isomer | enthalpy above the lowest of these (kcal/mol) |
| --- | --- |
| C=C[C@@H]1CC[C@@H](c2ccc(F)cc2)C1 | 0.1 |
| C=C[C@@H]1CC[C@H](c2ccc(F)cc2)C1 | 0.0 |

C10H12N5PS (±0.3 kcal/mol)

| isomer | enthalpy above the lowest of these (kcal/mol) |
| --- | --- |
| CP(C)N/C=C\c1cnc2ncc(S)nc2n1 | 0.0 |
| CP(C)N/C=C/c1cnc2ncc(S)nc2n1 | 6.2 |

C14H23N4O2P (±0.3 kcal/mol)

| isomer | enthalpy above the lowest of these (kcal/mol) |
| --- | --- |
| CP(C)[C@@H]1CC[C@H]2CCNCCC[C@@]21C(=O)c1nnno1 | 0.0 |
| CP(C)[C@@H]1CC[C@@H]2CCNCCC[C@]21C(=O)c1nnno1 | 4.8 |
| CP(C)[C@@H]1CC[C@H]2CCNCCC[C@]21C(=O)c1nnno1 | 8.5 |
| CP(C)[C@@H]1CC[C@@H]2CCNCCC[C@@]21C(=O)c1nnno1 | 1.0 |

C9H9BrOS (±0.2 kcal/mol)

| isomer | enthalpy above the lowest of these (kcal/mol) |
| --- | --- |
| O=C1[C@H](Br)CC[C@@H]1c1cccs1 | 0.0 |
| O=C1[C@@H](Br)CC[C@@H]1c1cccs1 | 0.4 |

C11H14N4O4 (±0.8 kcal/mol)

| isomer | enthalpy above the lowest of these (kcal/mol) |
| --- | --- |
| C=C(OC)c1ccnc(NCNC(C)=O)c1[N+](=O)[O-] | 84.4 |
| CC(=O)NC(=O)c1c(C(=O)O)ccc(NN)c1CN | 0.0 |
| NC1(NC(=O)c2cncc([N+](=O)[O-])c2)CCOCC1 | 73.4 |